**Computed enthalpies of isomers (isolated molecules, 298.15 K)**

**C5H8BN3O2 (±2 kJ/mol)**

isomer: enthalpy above the lowest of these (kJ/mol)
NNc1cnccc1B(O)O: 167
Cc1nc(N)ncc1B(O)O: 0

**C12H13N (±1 kJ/mol)**

N#C[C@@H]1CC[C@@H](c2ccccc2)C1: 2
N#C[C@@H]1CC[C@H](c2ccccc2)C1: 0

**C17H18 (±1.1 kJ/mol)**

C/C(=C/Cc1ccccc1)c1ccc(C)cc1: 0
C/C(=C\Cc1ccccc1)c1ccc(C)cc1: 2

**C5H5ClF2O2 (±0.8 kJ/mol)**

O=C(/C=C(/O)Cl)CC(F)F: 48
O=C(/C=C(\O)Cl)CC(F)F: 0

**C11H12O2S (±1 kJ/mol)**

Cc1ccc([C@@H](O)/C=C/C(=O)S)cc1: 0
Cc1ccc([C@@H](O)/C=C\C(=O)S)cc1: 6

**C4H7NO (±1.2 kJ/mol)**

CC(=O)[C@@H]1CN1: 49
NC[C@@H]1CC1=O: 122
C=NC(=O)CC: 0
ON1C=CCC1: 158
C=C[C@@H](N)C=O: 44
CC(=C=O)CN: 43
C/N=C/CC=O: 38
[C-]#[N+]CCCO: 72
N=CC[C@@H]1CO1: 113
N=C/C=C/CO: 57
NCC#CCO: 150
N[C@@H]1CCC1=O: 30